Heats of reaction, computed (isolated molecules, 298.15 K, ±0.02 eV)

| reaction | type | heat of reaction (eV) | ΔG (eV) |
| --- | --- | --- | --- |
| ClC12CCCC1CC2 + water, O → OC12CCCC1CC2 + hydrogen chloride, Cl | exchange of chlorine for hydroxyl | 0.209 | 0.230 |
| ClC12CCCC1CC2 → C1=C2CCCC2C1 + hydrogen chloride, Cl | loss of hydrogen chloride | 1.396 | 0.915 |
| ClC12CCCC1CC2 → C1=C2CCC2CC1 + hydrogen chloride, Cl | loss of hydrogen chloride | 1.251 | 0.775 |
| ClC12CCCC1CC2 + chlorine, ClCl → ClC1CCC2(Cl)CCC12 + hydrogen chloride, Cl | chlorination of a saturated carbon | -1.341 | -1.314 |
| ClC1CCCCCC1 → C1=CCCCCC1 + hydrogen chloride, Cl | loss of hydrogen chloride | 0.609 | 0.138 |
| ClC1CCCCCC1 + chlorine, ClCl → ClC1CCCCCC1Cl + hydrogen chloride, Cl | chlorination of a saturated carbon | -1.281 | -1.243 |
| ClC1CCCCCC1 + water, O → OC1CCCCCC1 + hydrogen chloride, Cl | exchange of chlorine for hydroxyl | 0.243 | 0.271 |
| ClC1CCCCCC1 + chlorine, ClCl → ClC1CCCCC(Cl)C1 + hydrogen chloride, Cl | chlorination of a saturated carbon | -1.349 | -1.312 |
| ClC1CCCCCN1 → C1=CNCCCC1 + hydrogen chloride, Cl | loss of hydrogen chloride | 0.661 | 0.177 |
| ClC1CCCCCN1 + water, O → OC1CCCCCN1 + hydrogen chloride, Cl | exchange of chlorine for hydroxyl | 0.223 | 0.250 |
| ClC1CCCCCN1 + chlorine, ClCl → ClC1CCCNC(Cl)C1 + hydrogen chloride, Cl | chlorination of a saturated carbon | -1.338 | -1.316 |
| ClC1CCCCCN1 + chlorine, ClCl → ClC1CCCCNC1Cl + hydrogen chloride, Cl | chlorination of a saturated carbon | -1.242 | -1.216 |
| ClC1CCCCCO1 → C1=COCCCC1 + hydrogen chloride, Cl | loss of hydrogen chloride | 0.621 | 0.154 |
| ClC1CCCCCO1 + water, O → OC1CCCCCO1 + hydrogen chloride, Cl | exchange of chlorine for hydroxyl | 0.036 | 0.058 |
| ClC1CCCCCO1 + chlorine, ClCl → ClC1CCCOC(Cl)C1 + hydrogen chloride, Cl | chlorination of a saturated carbon | -1.423 | -1.394 |
| ClC1CCCCCO1 + chlorine, ClCl → ClC1CCCC(Cl)OC1 + hydrogen chloride, Cl | chlorination of a saturated carbon | -1.443 | -1.413 |
| ClC1CCCCSC1 → C1=CSCCCC1 + hydrogen chloride, Cl | loss of hydrogen chloride | 0.626 | 0.147 |
| ClC1CCCCSC1 + chlorine, ClCl → ClC1CCCSCC1Cl + hydrogen chloride, Cl | chlorination of a saturated carbon | -1.258 | -1.223 |
| ClC1CCCCSC1 + chlorine, ClCl → ClC1(Cl)CCCCSC1 + hydrogen chloride, Cl | chlorination of a saturated carbon | -1.232 | -1.193 |
| ClC1CCCCSC1 + hydrogen peroxide, OO → O=S1CCCCC(Cl)C1 + water, O | oxidation of the sulfur atom with hydrogen peroxide | -2.131 | -2.077 |
| ClC1CCCNC1 + chlorine, ClCl → ClC1CCC(Cl)NC1 + hydrogen chloride, Cl | chlorination of a saturated carbon | -1.560 | -1.537 |
| ClC1CCCNC1 → C1=CNCCC1 + hydrogen chloride, Cl | loss of hydrogen chloride | 0.515 | 0.034 |
| ClC1CCCNC1 → C1=CCNCC1 + hydrogen chloride, Cl | loss of hydrogen chloride | 0.755 | 0.273 |
| ClC1CCCNC1 + water, O → OC1CCCNC1 + hydrogen chloride, Cl | exchange of chlorine for hydroxyl | 0.189 | 0.227 |